**Bond lengths and angles of C=C/C=C\C(C)(C)C, calculated (isolated molecules, atoms numbered as in the SMILES, hydrogens last)**

bond: length (Å)
- C1=C2: 1.339
- C2-C3: 1.455
- C3=C4: 1.344
- C4-C5: 1.517
- C5-C6: 1.532
- C5-C7: 1.532
- C5-C8: 1.530
- C1-H9: 1.080
- C1-H10: 1.082
- C2-H11: 1.081
- C3-H12: 1.085
- C4-H13: 1.085
- C6-H14: 1.088
- C6-H15: 1.091
- C6-H16: 1.090
- C7-H17: 1.091
- C7-H18: 1.090
- C7-H19: 1.088
- C8-H20: 1.090
- C8-H21: 1.091
- C8-H22: 1.091

angle: value (degrees)
- C1-C2-C3: 122.5
- C2-C3-C4: 128.3
- C3-C4-C5: 129.3
- C4-C5-C6: 111.1
- C4-C5-C7: 111.1
- C4-C5-C8: 108.0
- C6-C5-C7: 110.2
- C6-C5-C8: 108.2
- C7-C5-C8: 108.1